**Electron affinities of radicals (calculated, isolated molecules, 298.15 K, ±0.019 eV)**

| radical | anion | electron affinity (eV) |
| --- | --- | --- |
| CCC(Cl)CC[O] | CCC(Cl)CC[O-] | 2.208 |
| CCC(Cl)C[O] | CCC(Cl)C[O-] | 2.317 |
| CCC(Cl)[N]C(C)=O | CCC(Cl)[N-]C(C)=O | 3.241 |